## Electron affinities of radicals, calculated (isolated molecules, 298.15 K, ±0.5 kcal/mol)

radical: anion; electron affinity (kcal/mol)
C=C[N]C(C=C)c1ccc(C)cc1: C=C[N-]C(C=C)c1ccc(C)cc1; 36.1
C=C[N]C(C=C)c1ccccc1: C=C[N-]C(C=C)c1ccccc1; 36.7
C=C[N]C(C=C)c1ccco1: C=C[N-]C(C=C)c1ccco1; 36.8
C=CN[C](C=C)S(C)=O: C=CN[C-](C=C)S(C)=O; 36.9
C=C[N]C(C=C)c1ccc([N+](=O)[O-])cc1: C=C[N-]C(C=C)c1ccc([N+](=O)[O-])cc1; 45.7
C=C[N]C(C=C)S(C)=O: C=C[N-]C(C=C)S(C)=O; 46.6
[CH2]S(=O)C(C=C)NC=C: C=CNC(C=C)S([CH2-])=O; 47.8